Conformers (calculated, gas phase, atoms numbered as in the SMILES, hydrogens last, ±0.4 kJ/mol)

O=S(=O)(N[C@H]1CC[C@@H](S)[C@@H]1S)c1ccno1:

{"conformer": "1", "shape": "O1-S2-N4-C5 -47°; S2-N4-C5-C6 154°; C7-C8-S9-H24 170°; C8-C10-S11-H26 -70°; O1-S2-C12-C13 3°", "delta_e_kj_per_mol": 0.00}
{"conformer": "2", "shape": "O1-S2-N4-C5 -53°; S2-N4-C5-C6 78°; C7-C8-S9-H24 178°; C8-C10-S11-H26 -67°; O1-S2-C12-C13 -11°", "delta_e_kj_per_mol": 0.17}
{"conformer": "3", "shape": "O1-S2-N4-C5 -179°; S2-N4-C5-C6 76°; C7-C8-S9-H24 -172°; C8-C10-S11-H26 87°; O1-S2-C12-C13 -4°", "delta_e_kj_per_mol": 3.15}
{"conformer": "4", "shape": "O1-S2-N4-C5 47°; S2-N4-C5-C6 94°; C7-C8-S9-H24 177°; C8-C10-S11-H26 -68°; O1-S2-C12-C13 8°", "delta_e_kj_per_mol": 6.39}
{"conformer": "5", "shape": "O1-S2-N4-C5 176°; S2-N4-C5-C6 105°; C7-C8-S9-H24 -49°; C8-C10-S11-H26 -174°; O1-S2-C12-C13 -1°", "delta_e_kj_per_mol": 7.28}

COC(=O)[C@@H]1C=C[C@H](Cc2ccccc2)C=C1:

{"conformer": "1", "shape": "C1-O2-C3-O4 -1°; O2-C3-C5-C6 -26°; C7-C8-C9-C10 -56°; C8-C9-C10-C11 96°", "delta_e_kj_per_mol": 0.00}
{"conformer": "2", "shape": "C1-O2-C3-O4 -1°; O2-C3-C5-C6 -10°; C7-C8-C9-C10 -58°; C8-C9-C10-C11 95°", "delta_e_kj_per_mol": 0.31}
{"conformer": "3", "shape": "C1-O2-C3-O4 -1°; O2-C3-C5-C6 -65°; C7-C8-C9-C10 173°; C8-C9-C10-C11 -78°", "delta_e_kj_per_mol": 2.69}
{"conformer": "4", "shape": "C1-O2-C3-O4 2°; O2-C3-C5-C6 -168°; C7-C8-C9-C10 173°; C8-C9-C10-C11 -76°", "delta_e_kj_per_mol": 2.86}

C=C[C@H](OC)S/C=C/N:

{"conformer": "1", "shape": "C1-C2-C3-O4 10°; C2-C3-O4-C5 168°; C2-C3-S6-C7 59°; C3-S6-C7-C8 102°; C7-C8-N9-H19 152°", "delta_e_kj_per_mol": 0.00}
{"conformer": "2", "shape": "C1-C2-C3-O4 -135°; C2-C3-O4-C5 167°; C2-C3-S6-C7 -71°; C3-S6-C7-C8 -112°; C7-C8-N9-H19 -152°", "delta_e_kj_per_mol": 8.27}
{"conformer": "3", "shape": "C1-C2-C3-O4 13°; C2-C3-O4-C5 85°; C2-C3-S6-C7 -165°; C3-S6-C7-C8 -86°; C7-C8-N9-H19 18°", "delta_e_kj_per_mol": 9.40}
{"conformer": "4", "shape": "C1-C2-C3-O4 17°; C2-C3-O4-C5 80°; C2-C3-S6-C7 -169°; C3-S6-C7-C8 112°; C7-C8-N9-H19 -18°", "delta_e_kj_per_mol": 10.22}
{"conformer": "5", "shape": "C1-C2-C3-O4 -120°; C2-C3-O4-C5 70°; C2-C3-S6-C7 55°; C3-S6-C7-C8 86°; C7-C8-N9-H19 -154°", "delta_e_kj_per_mol": 13.43}

C=C[C@H](OC)S/C=C\N:

{"conformer": "1", "shape": "C1-C2-C3-O4 3°; C2-C3-O4-C5 162°; C2-C3-S6-C7 38°; C3-S6-C7-C8 61°; C7-C8-N9-H19 158°; hydrogen bond N9-H···O4 2.07 Å", "delta_e_kj_per_mol": 0.00}
{"conformer": "2", "shape": "C1-C2-C3-O4 -126°; C2-C3-O4-C5 164°; C2-C3-S6-C7 38°; C3-S6-C7-C8 62°; C7-C8-N9-H19 -165°; hydrogen bond N9-H···O4 2.00 Å", "delta_e_kj_per_mol": 1.38}
{"conformer": "3", "shape": "C1-C2-C3-O4 14°; C2-C3-O4-C5 85°; C2-C3-S6-C7 -148°; C3-S6-C7-C8 -65°; C7-C8-N9-H19 -152°; hydrogen bond N9-H···O4 2.11 Å", "delta_e_kj_per_mol": 2.68}
{"conformer": "4", "shape": "C1-C2-C3-O4 -134°; C2-C3-O4-C5 166°; C2-C3-S6-C7 -77°; C3-S6-C7-C8 -83°; C7-C8-N9-H19 -154°", "delta_e_kj_per_mol": 2.96}
{"conformer": "5", "shape": "C1-C2-C3-O4 -117°; C2-C3-O4-C5 80°; C2-C3-S6-C7 -148°; C3-S6-C7-C8 -65°; C7-C8-N9-H19 -152°; hydrogen bond N9-H···O4 2.11 Å", "delta_e_kj_per_mol": 5.38}